## Computed enthalpies of isomers (gas phase, 298.15 K, ±0.3 kcal/mol)

### C19H38N4O

isomer	ΔH relative to the lowest isomer listed (kcal/mol)
CN(C)[C@@H]1CCC[C@@H](NC(=O)CCC[C@H]2CCCCCCN2)[C@@H]1N	0.0
CN(C)[C@@H]1CCC[C@@H](NC(=O)CCC[C@@H]2CCCCCCN2)[C@H]1N	1.0
CN(C)[C@@H]1CCC[C@@H](NC(=O)CCC[C@H]2CCCCCCN2)[C@H]1N	1.7
CN(C)[C@@H]1CCC[C@@H](NC(=O)CCC[C@@H]2CCCCCCN2)[C@@H]1N	5.0

### C7H10O3

isomer	ΔH relative to the lowest isomer listed (kcal/mol)
CC(=O)/C=C/COC(C)=O	0.0
CC(=O)/C=C\COC(C)=O	0.7

### C12H11F3S

isomer	ΔH relative to the lowest isomer listed (kcal/mol)
C=C[C@@H](S/C=C/C(F)(F)F)c1ccccc1	0.0
C=C[C@@H](S/C=C\C(F)(F)F)c1ccccc1	1.8

### C15H24BrN3O3S

isomer	ΔH relative to the lowest isomer listed (kcal/mol)
CO[C@@H](N)c1sc(NC[C@@H]2CCOCNC2)c(Br)c1CC(C)=O	0.0
CO[C@@H](N)c1sc(NC[C@H]2CCOCNC2)c(Br)c1CC(C)=O	1.2